Conformers, computed (gas phase, atoms numbered as in the SMILES, hydrogens last, ±0.4 kJ/mol)

**C[C@H]1[C@@H](CNc2ccncc2)CCCC[C@@H]1P(C)C**

| conformer | shape | ΔE (kJ/mol) |
| --- | --- | --- |
| 1 | C2-C3-C4-N5 -52°; C3-C4-N5-C6 -61°; C4-N5-C6-C7 156°; C15-C16-P17-C18 -43° | 0.0 |
| 2 | C2-C3-C4-N5 -63°; C3-C4-N5-C6 -179°; C4-N5-C6-C7 -13°; C15-C16-P17-C18 157° | 0.3 |
| 3 | C2-C3-C4-N5 -167°; C3-C4-N5-C6 83°; C4-N5-C6-C7 171°; C15-C16-P17-C18 156° | 3.6 |
| 4 | C2-C3-C4-N5 -62°; C3-C4-N5-C6 -86°; C4-N5-C6-C7 13°; C15-C16-P17-C18 173° | 5.4 |
| 5 | C2-C3-C4-N5 -55°; C3-C4-N5-C6 -83°; C4-N5-C6-C7 10°; C15-C16-P17-C18 60° | 6.8 |

**CP(C)C[C@H](O)[C@H](O)C(F)F**

| conformer | shape | ΔE (kJ/mol) |
| --- | --- | --- |
| 1 | C1-P2-C4-C5 176°; P2-C4-C5-O6 -62°; C4-C5-O6-H21 45°; C4-C5-C7-O8 -59°; C5-C7-O8-H23 -80° | 0.0 |
| 2 | C1-P2-C4-C5 162°; P2-C4-C5-O6 62°; C4-C5-O6-H21 -97°; C4-C5-C7-O8 75°; C5-C7-O8-H23 -58°; hydrogen bond O6-H···O8 2.15 Å | 0.3 |
| 3 | C1-P2-C4-C5 168°; P2-C4-C5-O6 65°; C4-C5-O6-H21 -101°; C4-C5-C7-O8 78°; C5-C7-O8-H23 -63°; hydrogen bond O6-H···O8 2.10 Å | 3.8 |
| 4 | C1-P2-C4-C5 -90°; P2-C4-C5-O6 38°; C4-C5-O6-H21 -174°; C4-C5-C7-O8 175°; C5-C7-O8-H23 -172°; hydrogen bond O6-H···O8 2.15 Å | 4.4 |
| 5 | C1-P2-C4-C5 -83°; P2-C4-C5-O6 -63°; C4-C5-O6-H21 51°; C4-C5-C7-O8 171°; C5-C7-O8-H23 -39°; hydrogen bond O8-H···O6 2.06 Å | 6.9 |

**C=C(C)CC#CCc1ccccc1**

| conformer | shape | ΔE (kJ/mol) |
| --- | --- | --- |
| 1 | C1-C2-C4-C5 -120°; C6-C7-C8-C9 -155° | 0.0 |
| 2 | C1-C2-C4-C5 -121°; C6-C7-C8-C9 -149° | 0.2 |
| 3 | C1-C2-C4-C5 0°; C6-C7-C8-C9 -89° | 1.0 |
| 4 | C1-C2-C4-C5 0°; C6-C7-C8-C9 -92° | 2.8 |
| 5 | C1-C2-C4-C5 0°; C6-C7-C8-C9 90° | 2.9 |

**COC(=O)[C@H]1CCO[C@H]1CCC1CCCCC1**

| conformer | shape | ΔE (kJ/mol) |
| --- | --- | --- |
| 1 | C1-O2-C3-O4 -3°; O2-C3-C5-C6 158°; O8-C9-C10-C11 -64°; C9-C10-C11-C12 -176°; C10-C11-C12-C13 -64°; C11 on C12 equatorial | 0.0 |
| 2 | C1-O2-C3-O4 2°; O2-C3-C5-C6 -32°; O8-C9-C10-C11 -176°; C9-C10-C11-C12 -176°; C10-C11-C12-C13 -65°; C11 on C12 equatorial | 2.1 |
| 3 | C1-O2-C3-O4 2°; O2-C3-C5-C6 -34°; O8-C9-C10-C11 -179°; C9-C10-C11-C12 56°; C10-C11-C12-C13 180°; C11 on C12 equatorial | 4.1 |
| 4 | C1-O2-C3-O4 2°; O2-C3-C5-C6 -34°; O8-C9-C10-C11 -77°; C9-C10-C11-C12 61°; C10-C11-C12-C13 59°; C11 on C12 equatorial | 4.8 |
| 5 | C1-O2-C3-O4 2°; O2-C3-C5-C6 -32°; O8-C9-C10-C11 -65°; C9-C10-C11-C12 -179°; C10-C11-C12-C13 -62°; C11 on C12 equatorial | 6.0 |

**COC(=O)[C@H]1CCO[C@@H]1CCC1CCCCC1**

| conformer | shape | ΔE (kJ/mol) |
| --- | --- | --- |
| 1 | C1-O2-C3-O4 -1°; O2-C3-C5-C6 155°; O8-C9-C10-C11 64°; C9-C10-C11-C12 -178°; C10-C11-C12-C13 -65°; C11 on C12 equatorial | 0.0 |
| 2 | C1-O2-C3-O4 -1°; O2-C3-C5-C6 164°; O8-C9-C10-C11 172°; C9-C10-C11-C12 -176°; C10-C11-C12-C13 -64°; C11 on C12 equatorial | 2.0 |
| 3 | C1-O2-C3-O4 0°; O2-C3-C5-C6 -43°; O8-C9-C10-C11 64°; C9-C10-C11-C12 -179°; C10-C11-C12-C13 170°; C11 on C12 equatorial | 3.8 |
| 4 | C1-O2-C3-O4 -1°; O2-C3-C5-C6 164°; O8-C9-C10-C11 -53°; C9-C10-C11-C12 -176°; C10-C11-C12-C13 175°; C11 on C12 equatorial | 7.9 |
| 5 | C1-O2-C3-O4 -2°; O2-C3-C5-C6 169°; O8-C9-C10-C11 63°; C9-C10-C11-C12 178°; C10-C11-C12-C13 -65°; C11 on C12 equatorial | 8.3 |

**CSC[C@H](OC(C)=O)C1CC1**

| conformer | shape | ΔE (kJ/mol) |
| --- | --- | --- |
| 1 | C1-S2-C3-C4 -66°; S2-C3-C4-O5 -60°; C3-C4-O5-C6 107°; C4-O5-C6-C7 -173°; C3-C4-C9-C10 -89° | 0.0 |
| 2 | C1-S2-C3-C4 78°; S2-C3-C4-O5 -169°; C3-C4-O5-C6 82°; C4-O5-C6-C7 -180°; C3-C4-C9-C10 156° | 5.2 |
| 3 | C1-S2-C3-C4 -80°; S2-C3-C4-O5 64°; C3-C4-O5-C6 80°; C4-O5-C6-C7 -180°; C3-C4-C9-C10 -86° | 5.6 |
| 4 | C1-S2-C3-C4 -177°; S2-C3-C4-O5 -66°; C3-C4-O5-C6 142°; C4-O5-C6-C7 -179°; C3-C4-C9-C10 -89° | 8.5 |
| 5 | C1-S2-C3-C4 175°; S2-C3-C4-O5 52°; C3-C4-O5-C6 75°; C4-O5-C6-C7 -177°; C3-C4-C9-C10 -157° | 9.0 |